## Bond lengths and angles of OCC[C@H]1CC[C@]2(B(O)O)OCCC[C@@]12/C=N/c1ccccc1 (calculated, isolated molecules, atoms numbered as in the SMILES, hydrogens last)

bond: length (Å)
O1-C2: 1.421
C2-C3: 1.518
C3-C4: 1.524
C4-C5: 1.557
C5-C6: 1.540
C6-C7: 1.531
C7-B8: 1.608
B8-O9: 1.363
B8-O10: 1.358
C7-O11: 1.442
O11-C12: 1.433
C12-C13: 1.527
C13-C14: 1.536
C14-C15: 1.529
C15-C16: 1.525
C16=N17: 1.272
N17-C18: 1.412
C18:C19: 1.396
C19:C20: 1.391
C20:C21: 1.390
C21:C22: 1.392
C22:C23: 1.388
C15-C4: 1.552
C23:C18: 1.395
C15-C7: 1.542

angle: value (degrees)
O1-C2-C3: 112.7
C2-C3-C4: 110.9
C3-C4-C5: 114.1
C3-C4-C15: 116.6
C5-C4-C15: 103.6
C4-C5-C6: 106.5
C5-C6-C7: 101.1
C6-C7-B8: 106.2
C6-C7-O11: 113.7
C6-C7-C15: 100.9
B8-C7-O11: 105.5
B8-C7-C15: 121.3
O11-C7-C15: 109.5
C7-B8-O9: 117.1